**Conformers, calculated (isolated molecules, atoms numbered as in the SMILES, hydrogens last, machine-learned potential, ±0.4 kJ/mol)**

CS[C@]1(P(C)C)CS[C@]2(C(F)(F)F)O[C@](C)(Sc3nnco3)N[C@@H]12:

conformer: shape | energy above the lowest (kJ/mol)
1: C1-S2-C3-P4 178°; S2-C3-P4-C5 41°; S8-C9-C10-F11 -76°; O14-C15-S17-C18 41°; C15-S17-C18-N19 77° | 0.00
2: C1-S2-C3-P4 -74°; S2-C3-P4-C5 -74°; S8-C9-C10-F11 47°; O14-C15-S17-C18 -174°; C15-S17-C18-N19 23°; hydrogen bond N23-H···N19 2.16 Å | 6.88
3: C1-S2-C3-P4 166°; S2-C3-P4-C5 -59°; S8-C9-C10-F11 -75°; O14-C15-S17-C18 -14°; C15-S17-C18-N19 -104° | 11.17
4: C1-S2-C3-P4 -75°; S2-C3-P4-C5 -72°; S8-C9-C10-F11 164°; O14-C15-S17-C18 -175°; C15-S17-C18-N19 -21° | 12.99
5: C1-S2-C3-P4 169°; S2-C3-P4-C5 -83°; S8-C9-C10-F11 -72°; O14-C15-S17-C18 -173°; C15-S17-C18-N19 18°; hydrogen bond N23-H···N19 2.15 Å | 15.23

CS[C@]1(P(C)C)CS[C@]2(C(F)(F)F)O[C@@](C)(Sc3nnco3)N[C@@H]12:

1: C1-S2-C3-P4 178°; S2-C3-P4-C5 -55°; S8-C9-C10-F11 -77°; O14-C15-S17-C18 171°; C15-S17-C18-N19 2° | 0.00
2: C1-S2-C3-P4 178°; S2-C3-P4-C5 -54°; S8-C9-C10-F11 -77°; O14-C15-S17-C18 169°; C15-S17-C18-N19 4° | 0.07
3: C1-S2-C3-P4 175°; S2-C3-P4-C5 -56°; S8-C9-C10-F11 41°; O14-C15-S17-C18 -82°; C15-S17-C18-N19 -112° | 10.19
4: C1-S2-C3-P4 176°; S2-C3-P4-C5 -56°; S8-C9-C10-F11 39°; O14-C15-S17-C18 -58°; C15-S17-C18-N19 -77° | 10.97
5: C1-S2-C3-P4 172°; S2-C3-P4-C5 46°; S8-C9-C10-F11 161°; O14-C15-S17-C18 -64°; C15-S17-C18-N19 -17° | 11.23

CP(C)[C@H](C#N)S(=O)(=O)c1cc2cc(Cl)cc(Cl)c2c2n[nH]cc12:

1: C1-P2-C4-C5 33°; P2-C4-S7-O8 -64°; C4-S7-C10-C11 -96° | 0.00
2: C1-P2-C4-C5 34°; P2-C4-S7-O8 -56°; C4-S7-C10-C11 85° | 3.51
3: C1-P2-C4-C5 -60°; P2-C4-S7-O8 -66°; C4-S7-C10-C11 -95° | 5.48
4: C1-P2-C4-C5 41°; P2-C4-S7-O8 64°; C4-S7-C10-C11 93° | 5.60
5: C1-P2-C4-C5 -48°; P2-C4-S7-O8 -48°; C4-S7-C10-C11 -94° | 5.99

NC(=O)c1cnc(OCCCO)nc1S(N)(=O)=O:

1: H19-N1-C2-O3 -8°; N1-C2-C4-C5 145°; N6-C7-O8-C9 -2°; C7-O8-C9-C10 -178°; O8-C9-C10-C11 64°; hydrogen bond N1-H···O17 2.01 Å | 0.00
2: H19-N1-C2-O3 -10°; N1-C2-C4-C5 53°; N6-C7-O8-C9 -177°; C7-O8-C9-C10 177°; O8-C9-C10-C11 -58°; hydrogen bond N16-H···O3 1.98 Å | 3.26
3: H19-N1-C2-O3 -164°; N1-C2-C4-C5 -151°; N6-C7-O8-C9 -173°; C7-O8-C9-C10 -99°; O8-C9-C10-C11 73°; hydrogen bond N1-H···O18 1.99 Å; hydrogen bond O12-H···O17 2.22 Å | 3.77
4: H19-N1-C2-O3 10°; N1-C2-C4-C5 -51°; N6-C7-O8-C9 -179°; C7-O8-C9-C10 -79°; O8-C9-C10-C11 177°; hydrogen bond N16-H···O3 1.99 Å | 9.51
5: H19-N1-C2-O3 -166°; N1-C2-C4-C5 -148°; N6-C7-O8-C9 -178°; C7-O8-C9-C10 180°; O8-C9-C10-C11 -57°; hydrogen bond N1-H···O18 2.03 Å | 16.18

COC(=O)C/N=C(/Cc1ccc(Cl)cc1)OC:

1: C1-O2-C3-O4 0°; O2-C3-C5-N6 -176°; C3-C5-N6-C7 -78°; N6-C7-C8-C9 -108°; C7-C8-C9-C10 -152° | 0.00
2: C1-O2-C3-O4 0°; O2-C3-C5-N6 -175°; C3-C5-N6-C7 -68°; N6-C7-C8-C9 116°; C7-C8-C9-C10 -38° | 4.45
3: C1-O2-C3-O4 0°; O2-C3-C5-N6 173°; C3-C5-N6-C7 71°; N6-C7-C8-C9 -109°; C7-C8-C9-C10 -138° | 4.57
4: C1-O2-C3-O4 -3°; O2-C3-C5-N6 -24°; C3-C5-N6-C7 -63°; N6-C7-C8-C9 -103°; C7-C8-C9-C10 -141° | 5.78

COc1ccccc1Oc1nnn[nH]1:

1: C1-O2-C3-C4 -9°; C7-C8-O9-C10 116°; C8-O9-C10-N11 -16° | 0.00
2: C1-O2-C3-C4 0°; C7-C8-O9-C10 -36°; C8-O9-C10-N11 -1° | 7.19
3: C1-O2-C3-C4 -1°; C7-C8-O9-C10 -115°; C8-O9-C10-N11 -166° | 8.36
4: C1-O2-C3-C4 -110°; C7-C8-O9-C10 -113°; C8-O9-C10-N11 170° | 15.74